Relaxed molecules: computed positions (Å); atoms in the order of the SMILES, hydrogens last

C#CC[C@H](N)CP(C)C

Angles: C1–C2–C3 178°, C2–C3–C4 112°, C3–C4–N5 108°, C3–C4–C6 110°, N5–C4–C6 109°, C4–C6–P7 113°, C6–P7–C8 100°, C6–P7–C9 98°, C8–P7–C9 99°

C4 [C@H]: H13, N5, C6 anticlockwise seen from C3

atom  x (Å)   y (Å)   z (Å)
C1    0.318   4.401   0.579
C2    0.655   3.319   0.168
C3    1.026   1.984   -0.297
C4    0.171   0.891   0.349
N5    0.391   0.923   1.788
C6    0.573   -0.474  -0.192
P7    -0.500  -1.845  0.425
C8    -1.943  -1.626  -0.690
C9    0.325   -3.241  -0.433
H10   0.037   5.363   0.929
H11   0.918   1.938   -1.383
H12   2.071   1.792   -0.053
H13   -0.875  1.091   0.072
H14   -0.137  0.188   2.241
H15   0.079   1.808   2.170
H16   0.556   -0.469  -1.287
H17   1.596   -0.685  0.133
H18   -2.491  -0.724  -0.418
H19   -2.618  -2.472  -0.572
H20   -1.639  -1.557  -1.736
H21   -0.272  -4.144  -0.317
H22   1.299   -3.422  0.019
H23   0.459   -3.037  -1.497

CCC(=O)C1CC1

Angles: C1–C2–C3 113°, C2–C3–O4 122°, C2–C3–C5 116°, O4–C3–C5 121°, C3–C5–C6 117°, C3–C5–C7 117°, C6–C5–C7 59°, C5–C6–C7 61°, C5–C7–C6 61°

atom  x (Å)   y (Å)   z (Å)
C1    -1.085  -2.374  0.815
C2    -1.152  -1.037  0.103
C3    0.127   -0.241  0.201
O4    1.101   -0.651  0.800
C5    0.136   1.077   -0.486
C6    1.441   1.501   -1.127
C7    0.994   2.162   0.126
H8    -0.288  -2.989  0.403
H9    -2.026  -2.911  0.715
H10   -0.873  -2.237  1.874
H11   -1.378  -1.159  -0.959
H12   -1.956  -0.411  0.502
H13   -0.781  1.376   -0.973
H14   2.246   0.788   -1.048
H15   1.372   2.049   -2.054
H16   1.504   1.885   1.036
H17   0.617   3.171   0.072